Proton affinities, computed (gas phase, 298.15 K, from a machine-learned potential, ±2 kJ/mol)

COC(=O)N1CCC(C2CC2)C1:

ion formed,atom,proton affinity (kJ/mol)
COC(=[OH+])N1CCC(C2CC2)C1,O,902.1
C[OH+]C(=O)N1CCC(C2CC2)C1,O,781.5

N#Cc1ccc(C(=O)C(=O)CO)cc1:

ion formed,atom,proton affinity (kJ/mol)
N#Cc1ccc(C(=[OH+])C(=O)CO)cc1,O,809.8
[NH+]#Cc1ccc(C(=O)C(=O)CO)cc1,N,789.9
N#Cc1ccc(C(=O)C(=[OH+])CO)cc1,O,780.6

O=C(O)c1ccoc1:

ion formed,atom,proton affinity (kJ/mol)
OC(=[OH+])c1ccoc1,O,816.3

CC(=O)c1ccc(N)cc1:

ion formed,atom,proton affinity (kJ/mol)
CC(=O)c1ccc([NH3+])cc1,N,858.3

COC(=O)CC(=O)C=CCCO:

ion formed,atom,proton affinity (kJ/mol)
COC(=O)CC(=[OH+])C=CCCO,O,907.4

COCC1CC1=O:

ion formed,atom,proton affinity (kJ/mol)
C[OH+]CC1CC1=O,O,817.4
COCC1CC1=[OH+],O,804.6